Computed reaction enthalpies from bond strengths (gas phase, 298.15 K, bond dissociation enthalpies in kJ/mol, from a machine-learned potential, ±2 kJ/mol)

CCc1cnccc1O + chloromethane (CCl) -> CCCc1cnccc1O + hydrogen chloride (Cl): ΔH -32.3 kJ/mol
  broken: C-H in CCc1cnccc1O 421.3, C-Cl in chloromethane (CCl) 349.7
  formed: C-C in CCCc1cnccc1O 372.2, H-Cl in hydrogen chloride (Cl) 431.1

NC(Cc1ccccc1)C(=O)NCC=O + hydrogen peroxide (OO) -> O=CCNC(=O)O + NC(O)Cc1ccccc1: ΔH -298.0 kJ/mol
  broken: C-C in NC(Cc1ccccc1)C(=O)NCC=O 348.2, O-O in hydrogen peroxide (OO) 209.5
  formed: C-O in O=CCNC(=O)O 458.6, C-O in NC(O)Cc1ccccc1 397.1